Acidities of NC(=O)CCON=O (calculated, gas phase, 298.15 K, machine-learned potential, ±0.5 kcal/mol)

{"ion_formed": "[NH-]C(=O)CCON=O", "atom": "N", "deprotonation_enthalpy_kcal_per_mol": 352.1}
{"ion_formed": "NC(=O)[CH-]CON=O", "atom": "C", "deprotonation_enthalpy_kcal_per_mol": 358.6}